## Isomers (calculated, gas phase, 298.15 K)

### C5H9F3O4 (±0.01 eV)

isomer: enthalpy above the lowest of these (eV)
CO[C@@H](O)[C@H](O)COC(F)(F)F: 0.000
CO[C@@H](O)[C@@H](O)COC(F)(F)F: 0.001

### C3H8N2 (±0.007 eV)

C/C(N)=C/N: 0.000
C/C(N)=C\N: 0.164

### C16H20ClNO (±0.013 eV)

O=C(N[C@@H]1CCC[C@@H]2CC[C@@H]2C1)c1ccccc1Cl: 0.000
O=C(N[C@@H]1CCC[C@H]2CC[C@H]2C1)c1ccccc1Cl: 0.035
O=C(N[C@@H]1CCC[C@@H]2CC[C@H]2C1)c1ccccc1Cl: 0.037
O=C(N[C@@H]1CCC[C@H]2CC[C@@H]2C1)c1ccccc1Cl: 0.059

### C12H20N2O2S (±0.03 eV)

O=C(O)[C@@H]1CCS[C@@H]2CN[C@@H]3CNC[C@@H]3C[C@@H]21: 0.000
O=C(NC1CCCC1)[C@@H]1CCO[C@@H]2CSN[C@@H]21: 0.330
CC(C)(C)[C@@H](Cc1cnsn1)[C@H]1CCOCO1: 0.881
COC[C@@H]1[C@@H](C#N)[C@@H](S)C[C@H]2[C@H]1CNC[C@@H]2O: 0.934
NC(=O)[C@@H]1CCS[C@@H]2[C@@H](CCC[C@@H]2/C=N/O)C1: 1.030
C[C@@](O)(CCCC1CCC1)c1snnc1CO: 2.076
C#CNC(=O)[C@@]1(N(C)C)CCS[C@@H](C(C)C)O1: 2.378
CN(C)[C@@H]1COC[C@H]2[C@@H]1[C@H]1CCS[C@]12/C=N/O: 3.560

### C14H17N5O2S (±0.014 eV)

CC[C@@H](O)/C(=N/O/C=C\c1ccc(SC)cc1)c1nnn[nH]1: 0.000
CC[C@@H](O)/C(=N\O/C=C\c1ccc(SC)cc1)c1nnn[nH]1: 0.093
CC[C@@H](O)/C(=N/O/C=C/c1ccc(SC)cc1)c1nnn[nH]1: 0.121
CC[C@@H](O)/C(=N\O/C=C/c1ccc(SC)cc1)c1nnn[nH]1: 0.184

### C14H18O2 (±0.03 eV)

CC(C)(C)C/C=C/c1cccc(C(=O)O)c1: 0.000
C=Cc1cccc(C(=O)OCC(C)(C)C)c1: 0.406
CC(=O)OC/C=C/c1cccc(C(C)C)c1: 0.514
CC(=O)Oc1cccc(/C=C/CC(C)C)c1: 0.558
COC(=O)C/C=C/c1cccc(C(C)C)c1: 0.622
CC(C)c1cccc(C(=O)OCC2CC2)c1: 0.897

### C11H15N3O4 (±0.012 eV)

COC(=O)[C@@H]1CCCC[C@H]1OC(=O)n1ccnn1: 0.000
COC(=O)[C@@H]1CCCC[C@@H]1OC(=O)n1ccnn1: 0.015

### C9H10O2 (±0.009 eV)

CO/C=C/C=C/c1ccco1: 0.000
CO/C=C/C=C\c1ccco1: 0.044
CO/C=C\C=C\c1ccco1: 0.063
CO/C=C\C=C/c1ccco1: 0.123